Bond lengths and angles (computed, gas phase, atoms numbered as in the SMILES, hydrogens last)

**COC(=O)[C@]12CCCCC[C@@H]1CCCS2**

bond	length (Å)
C1-O2	1.431
O2-C3	1.341
C3=O4	1.209
C3-C5	1.514
C5-C6	1.544
C6-C7	1.524
C7-C8	1.522
C8-C9	1.525
C9-C10	1.525
C10-C11	1.545
C11-C12	1.538
C12-C13	1.519
C13-C14	1.516
C14-S15	1.800
C11-C5	1.545
S15-C5	1.844
C1-H16	1.087
C1-H17	1.084
C1-H18	1.087
C6-H19	1.092
C6-H20	1.093
C7-H21	1.092
C7-H22	1.092
C8-H23	1.095
C8-H24	1.091
C9-H25	1.091
C9-H26	1.094
C10-H27	1.093
C10-H28	1.091
C11-H29	1.095
C12-H30	1.093
C12-H31	1.091
C13-H32	1.092
C13-H33	1.093
C14-H34	1.091
C14-H35	1.090

angle	value (degrees)
C1-O2-C3	114.4
O2-C3-O4	122.9
O2-C3-C5	112.6
O4-C3-C5	124.4
C3-C5-C6	114.4
C3-C5-C11	112.5
C3-C5-S15	104.1
C6-C5-C11	112.3
C6-C5-S15	100.6
C11-C5-S15	112.0
C5-C6-C7	119.3
C6-C7-C8	115.7
C7-C8-C9	111.8
C8-C9-C10	115.5

**COC(=O)[C@]12CCCS[C@@H]1CCC2**

bond	length (Å)
C1-O2	1.432
O2-C3	1.342
C3=O4	1.206
C3-C5	1.523
C5-C6	1.527
C6-C7	1.532
C7-C8	1.525
C8-S9	1.816
S9-C10	1.799
C10-C11	1.527
C11-C12	1.550
C12-C13	1.545
C10-C5	1.536
C13-C5	1.542
C1-H14	1.087
C1-H15	1.084
C1-H16	1.087
C6-H17	1.089
C6-H18	1.094
C7-H19	1.093
C7-H20	1.089
C8-H21	1.089
C8-H22	1.093
C10-H23	1.096
C11-H24	1.088
C11-H25	1.086
C12-H26	1.088
C12-H27	1.087
C13-H28	1.090
C13-H29	1.092

angle	value (degrees)
C1-O2-C3	114.4
O2-C3-O4	122.4
O2-C3-C5	113.1
O4-C3-C5	124.4
C3-C5-C6	108.7
C3-C5-C10	114.3
C3-C5-C13	108.9
C6-C5-C10	109.5
C6-C5-C13	115.1
C10-C5-C13	100.3
C5-C6-C7	112.7
C6-C7-C8	114.1
C7-C8-S9	113.5
C8-S9-C10	94.4

**COC(=O)[C@]12CCN(C(C)(C)C)[C@@H]1C[C@H](C)S2**

bond	length (Å)
C1-O2	1.431
O2-C3	1.342
C3=O4	1.205
C3-C5	1.528
C5-C6	1.523
C6-C7	1.551
C7-N8	1.486
N8-C9	1.477
C9-C10	1.527
C9-C11	1.527
C9-C12	1.531
N8-C13	1.460
C13-C14	1.515
C14-C15	1.545
C15-C16	1.518
C15-S17	1.857
C13-C5	1.532
S17-C5	1.803
C1-H18	1.084
C1-H19	1.087
C1-H20	1.087
C6-H21	1.084
C6-H22	1.088
C7-H23	1.088
C7-H24	1.095
C10-H25	1.090
C10-H26	1.089
C10-H27	1.087
C11-H28	1.089
C11-H29	1.090
C11-H30	1.089
C12-H31	1.091
C12-H32	1.091
C12-H33	1.090
C13-H34	1.103
C14-H35	1.090
C14-H36	1.087
C15-H37	1.090
C16-H38	1.092
C16-H39	1.089
C16-H40	1.088

angle	value (degrees)
C1-O2-C3	114.2
O2-C3-O4	122.6
O2-C3-C5	112.5
O4-C3-C5	124.9
C3-C5-C6	112.6
C3-C5-C13	110.1
C3-C5-S17	109.9
C6-C5-C13	99.0
C6-C5-S17	120.6
C13-C5-S17	103.2
C5-C6-C7	101.9
C6-C7-N8	106.0
C7-N8-C9	115.0
C7-N8-C13	102.7

**COC(=O)[C@]12CCN(C(C)(C)C)[C@@H]1C[C@@H](C)S2**

bond	length (Å)
C1-O2	1.432
O2-C3	1.342
C3=O4	1.205
C3-C5	1.527
C5-C6	1.522
C6-C7	1.551
C7-N8	1.486
N8-C9	1.477
C9-C10	1.527
C9-C11	1.527
C9-C12	1.531
N8-C13	1.460
C13-C14	1.518
C14-C15	1.552
C15-C16	1.520
C15-S17	1.853
C13-C5	1.530
S17-C5	1.802
C1-H18	1.087
C1-H19	1.084
C1-H20	1.087
C6-H21	1.084
C6-H22	1.089
C7-H23	1.088
C7-H24	1.095
C10-H25	1.089
C10-H26	1.087
C10-H27	1.090
C11-H28	1.090
C11-H29	1.089
C11-H30	1.089
C12-H31	1.090
C12-H32	1.091
C12-H33	1.090
C13-H34	1.103
C14-H35	1.086
C14-H36	1.090
C15-H37	1.087
C16-H38	1.090
C16-H39	1.090
C16-H40	1.091

angle	value (degrees)
C1-O2-C3	114.1
O2-C3-O4	122.7
O2-C3-C5	112.6
O4-C3-C5	124.7
C3-C5-C6	113.1
C3-C5-C13	110.2
C3-C5-S17	109.7
C6-C5-C13	99.3
C6-C5-S17	120.6
C13-C5-S17	102.6
C5-C6-C7	102.0
C6-C7-N8	106.1
C7-N8-C9	114.9
C7-N8-C13	102.9

**COC(=O)[C@]12CCN(C)[C@H]1[C@H](O)CCN2**

bond	length (Å)
C1-O2	1.434
O2-C3	1.338
C3=O4	1.211
C3-C5	1.524
C5-C6	1.544
C6-C7	1.531
C7-N8	1.458
N8-C9	1.449
N8-C10	1.458
C10-C11	1.530
C11-O12	1.420
C11-C13	1.522
C13-C14	1.515
C14-N15	1.461
C10-C5	1.541
N15-C5	1.460
C1-H16	1.086
C1-H17	1.084
C1-H18	1.087
C6-H19	1.087
C6-H20	1.088
C7-H21	1.102
C7-H22	1.089
C9-H23	1.087
C9-H24	1.089
C9-H25	1.102
C10-H26	1.105
C11-H27	1.091
O12-H28	0.965
C13-H29	1.090
C13-H30	1.091
C14-H31	1.100
C14-H32	1.089
N15-H33	1.012

angle	value (degrees)
C1-O2-C3	114.9
O2-C3-O4	122.5
O2-C3-C5	111.0
O4-C3-C5	126.5
C3-C5-C6	111.4
C3-C5-C10	112.1
C3-C5-N15	110.3
C6-C5-C10	103.3
C6-C5-N15	108.8
C10-C5-N15	110.7
C5-C6-C7	104.4
C6-C7-N8	105.3
C7-N8-C9	110.9
C7-N8-C10	104.3

**COC(=O)[C@]12CCN(C)[C@H]1[C@@H](O)CCN2**

bond	length (Å)
C1-O2	1.434
O2-C3	1.340
C3=O4	1.206
C3-C5	1.528
C5-C6	1.537
C6-C7	1.524
C7-N8	1.475
N8-C9	1.461
N8-C10	1.480
C10-C11	1.531
C11-O12	1.416
C11-C13	1.516
C13-C14	1.515
C14-N15	1.460
C10-C5	1.545
N15-C5	1.453
C1-H16	1.087
C1-H17	1.084
C1-H18	1.086
C6-H19	1.090
C6-H20	1.091
C7-H21	1.089
C7-H22	1.088
C9-H23	1.088
C9-H24	1.100
C9-H25	1.089
C10-H26	1.092
C11-H27	1.093
O12-H28	0.965
C13-H29	1.090
C13-H30	1.092
C14-H31	1.089
C14-H32	1.100
N15-H33	1.013

angle	value (degrees)
C1-O2-C3	114.5
O2-C3-O4	123.2
O2-C3-C5	113.1
O4-C3-C5	123.6
C3-C5-C6	110.5
C3-C5-C10	113.9
C3-C5-N15	111.0
C6-C5-C10	101.0
C6-C5-N15	107.8
C10-C5-N15	112.1
C5-C6-C7	100.8
C6-C7-N8	105.3
C7-N8-C9	111.2
C7-N8-C10	107.3